Binding of pairs of molecules (computed, isolated molecules, best geometry found, against the relaxed molecules far apart, from a machine-learned potential, ±0.4 kJ/mol):

pair: energy gained on contact (kJ/mol), closest contact
Br[C@@H]1C=COC1 with CNC(C)=O (N-methylacetamide): 26.9, H···O 2.55 Å
FCCOCF with c1ccoc1 (furan): 19.8, F···H 2.40 Å
C[SiH2]OC(C)=O with CCl (chloromethane): 15.0, O···H 2.44 Å
CCO (ethanol) with c1cnc[nH]1: 31.6, H···N 1.93 Å